# Computed geometry and vibrations of CC[C@@H]1CCCC[C@H]1Cc1ccccc1, C15H22 (isolated molecules, Å, at the energy minimum)

Vibrational wavenumbers, cm⁻¹: 29, 43, 65, 95, 112, 168, 192, 221, 250, 272, 320, 340, 381, 391, 411, 415, 439, 488, 554, 574, 604, 629, 711, 754, 776, 790, 825, 832, 856, 858, 885, 895, 925, 938, 960, 975, 986, 1003, 1019, 1036, 1036, 1050, 1070, 1076, 1092, 1102, 1116, 1136, 1142, 1172, 1184, 1198, 1214, 1237, 1240, 1272, 1289, 1303, 1315, 1330, 1335, 1339, 1354, 1368, 1374, 1380, 1384, 1392, 1399, 1404, 1420, 1485, 1488, 1491, 1491, 1494, 1502, 1507, 1510, 1516, 1533, 1632, 1654, 2977, 2995, 3006, 3016, 3017, 3021, 3028, 3032, 3040, 3062, 3067, 3072, 3075, 3078, 3084, 3110, 3117, 3163, 3170, 3184, 3194, 3206
Zero-point energy: 9.160 eV
Entropy at 298.15 K (vibrations below 60 cm^-1 counted as 60): 493.9 J/(mol K)
Rotational constants (GHz): 1.035, 0.346, 0.296

37
CC[C@@H]1CCCC[C@H]1Cc1ccccc1
C -3.0255 1.0886 -0.2650
C -2.1293 1.1945 -1.4939
C -1.0876 0.0784 -1.6347
C -1.7497 -1.2525 -1.9975
C -0.7249 -2.3519 -2.2450
C 0.1831 -2.5206 -1.0343
C 0.8442 -1.1997 -0.6628
C -0.1816 -0.0955 -0.4074
C 0.5101 1.2164 -0.0142
C 1.3427 1.0952 1.2327
C 2.7352 1.0858 1.1828
C 3.4921 0.9445 2.3423
C 2.8627 0.8085 3.5736
C 1.4725 0.8181 3.6375
C 0.7227 0.9614 2.4767
H -3.5605 0.1400 -0.2373
H -2.4526 1.1727 0.6585
H -3.7681 1.8855 -0.2635
H -1.6299 2.1650 -1.4893
H -2.7526 1.1832 -2.3916
H -0.4341 0.3527 -2.4740
H -2.4120 -1.5619 -1.1832
H -2.3785 -1.1132 -2.8802
H -0.1172 -2.0872 -3.1158
H -1.2270 -3.2912 -2.4820
H -0.4108 -2.8743 -0.1860
H 0.9422 -3.2801 -1.2277
H 1.4758 -1.3278 0.2177
H 1.5025 -0.8811 -1.4800
H -0.8066 -0.4142 0.4361
H 1.1389 1.5461 -0.8461
H -0.2412 1.9917 0.1426
H 3.2312 1.1900 0.2261
H 4.5715 0.9411 2.2824
H 3.4477 0.7007 4.4758
H 0.9739 0.7185 4.5916
H -0.3590 0.9727 2.5348